**Reaction enthalpies from bond strengths (calculated, isolated molecules, 298.15 K, bond dissociation enthalpies in kcal/mol, machine-learned potential, ±0.5 kcal/mol)**

O=CC=CC(O)C(F)F + Br → O=CC=CBr + OCC(F)F
Broken: C-C in O=CC=CC(O)C(F)F 99.5, Br-H in Br 87.2
Formed: C-Br in O=CC=CBr 80.2, C-H in OCC(F)F 97.0
ΔH = 186.7 - 177.2 = 9.5 kcal/mol

O=CC=CC(O)CC(=O)O + C → CC(O)C=CC=O + CC(=O)O
Broken: C-C in O=CC=CC(O)CC(=O)O 56.1, C-H in C 104.7
Formed: C-C in CC(O)C=CC=O 59.7, C-H in CC(=O)O 98.6
ΔH = 160.8 - 158.3 = 2.5 kcal/mol

O=CC=CC(O)Cl + O → OC=CC(O)Cl + C=O
Broken: C-C in O=CC=CC(O)Cl 96.8, O-H in O 118.6
Formed: C-O in OC=CC(O)Cl 112.2, C-H in C=O 88.1
ΔH = 215.4 - 200.3 = 15.1 kcal/mol